Calculated reaction energies (gas phase, 298.15 K, from a machine-learned potential, ±0.03 eV)

| reaction | type | ΔH (eV) | Gibbs energy of reaction (eV) |
| --- | --- | --- | --- |
| C#CCC(C)CCc1ccccc1 + methane, C → ethylacetylene, C#CCC + CCCCc1ccccc1 | exchange of groups with methane | 0.218 | 0.073 |
| C#CCC(C)CCc1ccccc1 + chlorine, ClCl → C#CCC(CCl)CCc1ccccc1 + hydrogen chloride, Cl | chlorination of a saturated carbon | -1.248 | -1.237 |
| C#CCC(C)CCc1ccccc1 + chlorine, ClCl → C#CCC(C)C(Cl)Cc1ccccc1 + hydrogen chloride, Cl | chlorination of a saturated carbon | -1.349 | -1.327 |
| C#CCC(C)CCc1ccccc1 + nitric acid, O[N+](=O)[O-] → C#CCC(C)CCc1ccc([N+](=O)[O-])cc1 + water, O | nitration of the aromatic ring with nitric acid | -1.348 | -1.292 |
| C#CCC(C)CCc1ccccc1 + methane, C → C#CCCC + CCCc1ccccc1 | exchange of groups with methane | 0.209 | 0.063 |
| C#CCC(C)CCc1ccccc1 + hydrogen, [H][H] → C=CCC(C)CCc1ccccc1 | hydrogenation of the C#C bond to C=C | -1.704 | -1.330 |
| C#CCC(C)CCc1ccccc1 + chlorine, ClCl → C#CCC(C)CCc1ccccc1Cl + hydrogen chloride, Cl | chlorination of the aromatic ring | -1.283 | -1.254 |
| C#CCC(C)CCc1ccccc1 + nitric acid, O[N+](=O)[O-] → C#CCC(C)CCc1ccccc1[N+](=O)[O-] + water, O | nitration of the aromatic ring with nitric acid | -1.230 | -1.158 |
| C#CCC(C)CCl → C#CCC(=C)C + hydrogen chloride, Cl | loss of hydrogen chloride | 0.608 | 0.137 |
| C#CCC(C)CCl + hydrogen, [H][H] → C=CCC(C)CCl | hydrogenation of the C#C bond to C=C | -1.724 | -1.343 |
| C#CCC(C)CCl + chlorine, ClCl → C#CCC(C)C(Cl)Cl + hydrogen chloride, Cl | chlorination of a saturated carbon | -1.181 | -1.149 |
| C#CCC(C)CCl + chlorine, ClCl → C#CC(Cl)C(C)CCl + hydrogen chloride, Cl | chlorination of a saturated carbon | -1.156 | -1.128 |
| C#CCC(C)CCl + methane, C → ethylacetylene, C#CCC + CCCCl | exchange of groups with methane | 0.215 | 0.112 |
| C#CCC(C)CCl + water, O → C#CCC(C)CO + hydrogen chloride, Cl | exchange of chlorine for hydroxyl | 0.281 | 0.298 |
| C#CCC(C)CCl + methane, C → C#CCC(C)C + chloromethane, CCl | exchange of groups with methane | 0.211 | 0.149 |
| C#CCC(C)CN(C)C + methane, C → C#CCC(C)C + trimethylamine, CN(C)C | exchange of groups with methane | 0.172 | 0.113 |
| C#CCC(C)CN(C)C + chlorine, ClCl → C#CCC(CCl)CN(C)C + hydrogen chloride, Cl | chlorination of a saturated carbon | -1.252 | -1.222 |
| C#CCC(C)CN(C)C + chlorine, ClCl → C#CCC(C)CN(C)CCl + hydrogen chloride, Cl | chlorination of a saturated carbon | -1.457 | -1.424 |
| C#CCC(C)CN(C)C + hydrogen, [H][H] → C=CCC(C)CN(C)C | hydrogenation of the C#C bond to C=C | -1.700 | -1.323 |
| C#CCC(C)CS(C)(=O)=O + chlorine, ClCl → C#CCC(CCl)CS(C)(=O)=O + hydrogen chloride, Cl | chlorination of a saturated carbon | -1.226 | -1.210 |
| C#CCC(C)CS(C)(=O)=O + methane, C → ethylacetylene, C#CCC + CCCS(C)(=O)=O | exchange of groups with methane | 0.200 | 0.061 |
| C#CCC(C)CS(C)(=O)=O + chlorine, ClCl → C#CC(Cl)C(C)CS(C)(=O)=O + hydrogen chloride, Cl | chlorination of a saturated carbon | -1.153 | -1.137 |
| C#CCC(C)CS(C)(=O)=O + hydrogen, [H][H] → C=CCC(C)CS(C)(=O)=O | hydrogenation of the C#C bond to C=C | -1.718 | -1.354 |
| C#CCC(C)CS(C)(=O)=O + methane, C → C#CCCCS(C)(=O)=O + ethane, CC | exchange of groups with methane | 0.195 | 0.121 |
| C=CCC(C)CBr + hydrogen chloride, Cl → C=CCC(C)CCl + hydrogen bromide, Br | exchange of bromine for chlorine | 0.100 | 0.094 |
| C=CCC(C)CBr + hydrogen, [H][H] → CCCC(C)CBr | hydrogenation of the C=C bond | -1.278 | -0.904 |
| C=CCC(C)CBr + methane, C → propene, C=CC + CC(C)CBr | exchange of groups with methane | 0.127 | 0.033 |
| C=CCC(C)CBr + chlorine, ClCl → C=CCC(C)(Cl)CBr + hydrogen chloride, Cl | chlorination of a saturated carbon | -1.409 | -1.366 |
| C=CCC(C)CBr + water, O → CC(O)CC(C)CBr | addition of water to the C=C bond | -0.512 | -0.025 |
| C=CCC(C)CBr + hydrogen chloride, Cl → CC(CBr)CCCCl | addition of hydrogen chloride to the C=C bond | -0.590 | -0.114 |
| C=CCC(C)CBr + hydrogen chloride, Cl → CC(Cl)CC(C)CBr | addition of hydrogen chloride to the C=C bond | -0.789 | -0.307 |
| C=CCC(C)CBr + ammonia, N → C=CCC(C)CN + hydrogen bromide, Br | exchange of bromine for amino | 0.284 | 0.289 |
| C=CCC(C)CC(=O)O + 1,3-butadiene, C=CC=C → CC(CC(=O)O)CC1CC=CCC1 | Diels-Alder reaction with 1,3-butadiene | -1.671 | -0.989 |
| C=CCC(C)CC(=O)O + hydrogen bromide, Br → CC(CCCBr)CC(=O)O | addition of hydrogen bromide to the C=C bond | -0.710 | -0.233 |
| C=CCC(C)CC(=O)O → C=CCC(C)C + carbon dioxide, O=C=O | loss of carbon dioxide | -0.271 | -0.731 |
| C=CCC(C)CC(=O)O + bromine, BrBr → CC(CC(=O)O)CC(Br)CBr | addition of bromine to the C=C bond | -1.243 | -0.734 |
| C=CCC(C)CC(=O)O + methane, C → C=CCC(C)C + acetic acid, CC(=O)O | exchange of groups with methane | 0.123 | 0.010 |
| C=CCC(C)CC(=O)O + chlorine, ClCl → C=CCC(C)C(Cl)C(=O)O + hydrogen chloride, Cl | chlorination of a saturated carbon | -1.122 | -1.081 |
| C=CCC(C)CC(=O)O + hydrogen chloride, Cl → CC(CCCCl)CC(=O)O | addition of hydrogen chloride to the C=C bond | -0.603 | -0.136 |
| C=CCC(C)CC(=O)O + methane, C → ethylene, C=C + CCC(C)CC(=O)O | exchange of groups with methane | 0.258 | 0.220 |